A distorted molecule: calculated forces (eV/Å, ±0.009) and positions (Å); atoms in the order of the SMILES, hydrogens last

C[S@](=O)[C@H]1COC(=O)[C@@H]1C(F)F

Energy above the relaxed shape: 1.887 eV

atom  Fx (eV/Å)  Fy (eV/Å)  Fz (eV/Å)  x (Å)   y (Å)   z (Å)
C1    -3.489     1.043      3.698      2.403   1.515   -0.446
S2    -0.437     -2.524     -1.042     1.818   -0.035  0.156
O3    -0.053     1.426      1.175      2.058   -1.100  -0.916
C4    1.527      1.132      5.701      -0.004  0.257   0.038
C5    1.271      1.346      -5.170     -0.465  0.625   -1.244
O6    -0.422     1.714      -2.628     -1.724  0.048   -1.438
C7    -0.007     -0.254     3.323      -1.932  -0.907  -0.620
O8    -1.865     -1.593     -0.431     -2.941  -1.501  -0.516
C9    2.725      -2.622     -4.922     -0.819  -0.953  0.419
C10   -0.139     -5.538     3.964      -1.274  -1.074  1.745
F11   -0.851     0.281      -0.754     -0.134  -1.291  2.580
F12   -1.339     2.533      0.732      -1.857  -0.035  2.220
H13   4.363      -0.312     0.022      3.391   1.501   -0.394
H14   0.154      -0.910     -1.237     2.080   2.290   0.336
H15   -1.076     0.741      -2.837     2.066   1.708   -1.380
H16   0.160      -0.751     -1.712     -0.177  1.016   0.905
H17   -0.123     -0.379     0.351      -0.541  1.702   -1.460
H18   -0.958     0.489      1.482      0.231   0.211   -2.088
H19   -0.994     1.907      1.166      -0.231  -1.937  0.060
H20   1.556      2.273      -0.882     -1.968  -2.042  1.963